**Proton affinities (calculated, isolated molecules, 298.15 K, from a machine-learned potential, ±0.018 eV)**

**CC=CCSC**

{"ion_formed": "CC=CC[SH+]C", "atom": "S", "proton_affinity_ev": 8.839}

**CC=CN(C)C**

{"ion_formed": "CC=C[NH+](C)C", "atom": "N", "proton_affinity_ev": 9.706}